## Conformers, computed (gas phase, atoms numbered as in the SMILES, hydrogens last, machine-learned potential, ±0.1 kcal/mol)

### NN(CO)[C@@H]1[C@H](/C=C/c2ccoc2)CS[C@H]2NCC[C@@]21Cl

conformer: shape | relative energy (kcal/mol)
1: H22-N1-N2-C3 -68°; N1-N2-C3-O4 69°; N2-C3-O4-H26 60°; N1-N2-C5-C6 53°; C5-C6-C7-C8 100°; N2 on C5 axial; C7 on C6 equatorial; N17 on C16 equatorial; C19 on C20 equatorial; Cl21 on C20 axial | 0.00
2: H22-N1-N2-C3 78°; N1-N2-C3-O4 61°; N2-C3-O4-H26 -161°; N1-N2-C5-C6 83°; C5-C6-C7-C8 109°; N2 on C5 axial; C7 on C6 equatorial; N17 on C16 equatorial; C19 on C20 equatorial; Cl21 on C20 axial | 1.66
3: H22-N1-N2-C3 77°; N1-N2-C3-O4 52°; N2-C3-O4-H26 93°; N1-N2-C5-C6 -154°; C5-C6-C7-C8 -133°; N2 on C5 axial; C7 on C6 equatorial; N17 on C16 equatorial; C19 on C20 equatorial; Cl21 on C20 axial; hydrogen bond N1-H···O4 2.25 Å | 1.90
4: H22-N1-N2-C3 -74°; N1-N2-C3-O4 -63°; N2-C3-O4-H26 156°; N1-N2-C5-C6 60°; C5-C6-C7-C8 118° | 3.49
5: H22-N1-N2-C3 -97°; N1-N2-C3-O4 62°; N2-C3-O4-H26 -67°; N1-N2-C5-C6 -78°; C5-C6-C7-C8 -116°; N2 on C5 axial; C7 on C6 equatorial; N17 on C16 equatorial; C19 on C20 equatorial; Cl21 on C20 axial | 4.13

### NN(CO)c1[nH]ccc1Sc1conn1

1: H16-N1-N2-C3 148°; N1-N2-C3-O4 63°; N2-C3-O4-H20 -75°; N1-N2-C5-N6 -91°; C8-C9-S10-C11 90°; hydrogen bond N6-H···O4 2.17 Å | 0.00
2: H16-N1-N2-C3 72°; N1-N2-C3-O4 63°; N2-C3-O4-H20 88°; N1-N2-C5-N6 39°; C8-C9-S10-C11 92° | 0.24
3: H16-N1-N2-C3 74°; N1-N2-C3-O4 64°; N2-C3-O4-H20 88°; N1-N2-C5-N6 35°; C8-C9-S10-C11 101° | 0.28
4: H16-N1-N2-C3 74°; N1-N2-C3-O4 63°; N2-C3-O4-H20 88°; N1-N2-C5-N6 37°; C8-C9-S10-C11 -76° | 1.13
5: H16-N1-N2-C3 148°; N1-N2-C3-O4 -154°; N2-C3-O4-H20 58°; N1-N2-C5-N6 -158°; C8-C9-S10-C11 89°; hydrogen bond N1-H···N15 2.29 Å; hydrogen bond N6-H···O4 2.07 Å | 2.53